Computed conformers (isolated molecules, atoms numbered as in the SMILES, hydrogens last, ±0.004 eV)

CC#CCC(C)(C)c1nsc([C@H](C=O)Oc2cc([N+](=O)[O-])cs2)n1

conformer: shape, energy above the lowest (eV)
1: C3-C4-C5-C6 177°; C4-C5-C8-N9 46°; S10-C11-C12-C13 72°; C11-C12-C13-O14 -122°; C11-C12-O15-C16 -70°, 0.000
2: C3-C4-C5-C6 174°; C4-C5-C8-N9 -128°; S10-C11-C12-C13 73°; C11-C12-C13-O14 86°; C11-C12-O15-C16 -69°, 0.022
3: C3-C4-C5-C6 -174°; C4-C5-C8-N9 120°; S10-C11-C12-C13 65°; C11-C12-C13-O14 -120°; C11-C12-O15-C16 -58°, 0.025
4: C3-C4-C5-C6 61°; C4-C5-C8-N9 -5°; S10-C11-C12-C13 65°; C11-C12-C13-O14 28°; C11-C12-O15-C16 -68°, 0.044
5: C3-C4-C5-C6 -180°; C4-C5-C8-N9 33°; S10-C11-C12-C13 -94°; C11-C12-C13-O14 77°; C11-C12-O15-C16 -66°, 0.101

CC#CCCO[C@H]1CCC[C@H]2[C@@H](C)[C@H]21

1: C3-C4-C5-O6 -179°; C4-C5-O6-C7 -174°; C5-O6-C7-C8 173°, 0.000
2: C3-C4-C5-O6 -67°; C4-C5-O6-C7 180°; C5-O6-C7-C8 171°, 0.007
3: C3-C4-C5-O6 -68°; C4-C5-O6-C7 179°; C5-O6-C7-C8 171°, 0.008

CC#CCNc1c(S(N)(=O)=O)ncc(NN)c1S[C@H]1CCC[C@H]1Br

1: C3-C4-N5-C6 148°; C4-N5-C6-C7 117°; C6-C7-S8-N9 171°; C7-S8-N9-H31 -66°; C13-C14-N15-N16 24°; hydrogen bond N5-H···O10 2.12 Å, 0.000
2: C3-C4-N5-C6 -141°; C4-N5-C6-C7 -122°; C6-C7-S8-N9 -165°; C7-S8-N9-H31 -56°; C13-C14-N15-N16 -21°; hydrogen bond N5-H···O10 2.05 Å, 0.066
3: C3-C4-N5-C6 -143°; C4-N5-C6-C7 -119°; C6-C7-S8-N9 -169°; C7-S8-N9-H31 68°; C13-C14-N15-N16 18°; hydrogen bond N5-H···O11 2.08 Å, 0.113
4: C3-C4-N5-C6 141°; C4-N5-C6-C7 36°; C6-C7-S8-N9 157°; C7-S8-N9-H31 57°; C13-C14-N15-N16 -23°, 0.175
5: C3-C4-N5-C6 -137°; C4-N5-C6-C7 -124°; C6-C7-S8-N9 -135°; C7-S8-N9-H31 -81°; C13-C14-N15-N16 -22°; hydrogen bond N5-H···O10 1.92 Å, 0.186

CC#CN(C)c1nnc(C(F)(F)F)nc1NN

1: C3-N4-C6-N7 -146°; N8-C9-C10-F11 125°; N14-C15-N16-N17 7°; C15-N16-N17-H25 37°, 0.000
2: C3-N4-C6-N7 -145°; N8-C9-C10-F11 5°; N14-C15-N16-N17 7°; C15-N16-N17-H25 41°, 0.000
3: C3-N4-C6-N7 -145°; N8-C9-C10-F11 -117°; N14-C15-N16-N17 8°; C15-N16-N17-H25 35°, 0.001
4: C3-N4-C6-N7 -146°; N8-C9-C10-F11 -120°; N14-C15-N16-N17 7°; C15-N16-N17-H25 37°, 0.002
5: C3-N4-C6-N7 145°; N8-C9-C10-F11 -1°; N14-C15-N16-N17 -7°; C15-N16-N17-H25 -37°, 0.002

CC#CN(CNC(=O)N[C@H]1NC[C@H](NC(C)=O)CO1)c1nnn[nH]1

1: C3-N4-C5-N6 -99°; N4-C5-N6-C7 84°; C5-N6-C7-O8 11°; N6-C7-N9-C10 -20°; C7-N9-C10-N11 72°; N9 on C10 equatorial; N14 on C13 equatorial; hydrogen bond N6-H···N11 2.10 Å, 0.000
2: C3-N4-C5-N6 113°; N4-C5-N6-C7 -75°; C5-N6-C7-O8 -15°; N6-C7-N9-C10 167°; C7-N9-C10-N11 70°; hydrogen bond N11-H···O8 2.30 Å, 0.224
3: C3-N4-C5-N6 -79°; N4-C5-N6-C7 -118°; C5-N6-C7-O8 -153°; N6-C7-N9-C10 178°; C7-N9-C10-N11 64°; hydrogen bond N9-H···N21 2.01 Å, 0.309
4: C3-N4-C5-N6 -81°; N4-C5-N6-C7 -95°; C5-N6-C7-O8 -5°; N6-C7-N9-C10 170°; C7-N9-C10-N11 90°; hydrogen bond N24-H···O8 1.83 Å, 0.359

CC#CN(CNC(=O)N[C@H]1NC[C@@H](NC(C)=O)CO1)c1nnn[nH]1

1: C3-N4-C5-N6 -82°; N4-C5-N6-C7 -97°; C5-N6-C7-O8 -4°; N6-C7-N9-C10 166°; C7-N9-C10-N11 152°; N9 on C10 equatorial; N14 on C13 axial; hydrogen bond N24-H···O8 1.84 Å, 0.000
2: C3-N4-C5-N6 -81°; N4-C5-N6-C7 -100°; C5-N6-C7-O8 -1°; N6-C7-N9-C10 -173°; C7-N9-C10-N11 67°; N9 on C10 equatorial; N14 on C13 axial; hydrogen bond N24-H···O8 1.84 Å, 0.008
3: C3-N4-C5-N6 -81°; N4-C5-N6-C7 -103°; C5-N6-C7-O8 1°; N6-C7-N9-C10 -29°; C7-N9-C10-N11 74°; N9 on C10 equatorial; N14 on C13 axial; hydrogen bond N6-H···N11 2.09 Å; hydrogen bond N24-H···O8 1.85 Å, 0.070
4: C3-N4-C5-N6 -82°; N4-C5-N6-C7 -99°; C5-N6-C7-O8 -2°; N6-C7-N9-C10 -158°; C7-N9-C10-N11 -70°; N9 on C10 equatorial; N14 on C13 axial; hydrogen bond N24-H···O8 1.81 Å, 0.148
5: C3-N4-C5-N6 114°; N4-C5-N6-C7 -78°; C5-N6-C7-O8 -13°; N6-C7-N9-C10 166°; C7-N9-C10-N11 165°, 0.277